**Electron affinities of radicals (computed, gas phase, 298.15 K, machine-learned potential, ±0.02 eV)**

{"radical": "[C]#Cc1ccc(Br)cn1", "anion": "[C-]#Cc1ccc(Br)cn1", "electron_affinity_ev": 3.566}